**Reaction thermochemistry, calculated (isolated molecules, 298.15 K, ±3 kJ/mol)**

reaction	reaction enthalpy (kJ/mol)	ΔG (kJ/mol)
CC(=O)CC=CC(=O)CC=O + hydrogen, [H][H] → CC(=O)CC=CC(O)CC=O	-62.7	-24.4
O=C(C=CC(O)Cl)CF + methanol, CO → COC(O)(C=CC(O)Cl)CF	-43.4	12.7
CS(=O)(=O)C1CCCC(Cl)C1 + chlorine, ClCl → O=S(=O)(CCl)C1CCCC(Cl)C1 + hydrogen chloride, Cl	-97.1	-93.9